Calculated acidities (gas phase, 298.15 K, ±0.02 eV)

**CNC(=O)NCC=O**

ion formed,atom,deprotonation enthalpy (eV)
CNC(=O)N[CH-]C=O,C,15.005
CNC(=O)[N-]CC=O,N,15.295
C[N-]C(=O)NCC=O,N,15.382

**C#CCC(=O)c1cccc(CC)c1**

ion formed,atom,deprotonation enthalpy (eV)
C#C[CH-]C(=O)c1cccc(CC)c1,C,15.016
[C-]#CCC(=O)c1cccc(CC)c1,C,16.047

**acetylcyclopropane (CC(=O)C1CC1)**

ion formed,atom,deprotonation enthalpy (eV)
[CH2-]C(=O)C1CC1,C,15.955
CC(=O)[C-]1CC1,C,16.534

**CNc1ncc(C#N)[nH]1**

ion formed,atom,deprotonation enthalpy (eV)
CNc1ncc(C#N)[n-]1,N,14.351
C[N-]c1ncc(C#N)[nH]1,N,14.986